Bonds broken and formed, computed (isolated molecules, 298.15 K, bond dissociation enthalpies in kcal/mol, from a machine-learned potential, ±0.5 kcal/mol):

NC=CC=O + Br -> O=CBr + C=CN; broken C-C in NC=CC=O 107.2, Br-H in Br 87.2; formed C-Br in O=CBr 67.7, C-H in C=CN 112.8; ΔH 194.4 - 180.5 = 13.9 kcal/mol

N#CC(O)CC(F)F + CCl -> CCC(O)C#N + FC(F)Cl; broken C-C in N#CC(O)CC(F)F 96.4, C-Cl in CCl 83.6; formed C-C in CCC(O)C#N 92.0, C-Cl in FC(F)Cl 86.2; ΔH 180.0 - 178.2 = 1.8 kcal/mol

[N-]=[N+]=CC=CCN + N -> NN + CC=CC=[N+]=[N-]; broken N-C in [N-]=[N+]=CC=CCN 64.1, N-H in N 107.2; formed N-N in NN 65.4, C-H in CC=CC=[N+]=[N-] 80.3; ΔH 171.3 - 145.7 = 25.6 kcal/mol